Distorted molecules: calculated positions (Å), relaxed positions (Å), forces (eV/Å, ±0.009) and work on the way back, half of force times distance (eV); atoms in the order of the SMILES, hydrogens last

C=CC(=O)OCOC(F)(F)F

16
positions, relaxed positions, forces, work
C -2.684 1.611 -1.337 -2.684 1.611 -1.337 -0.167 -0.019 -0.141 0.000
C -1.662 1.479 -0.493 -1.662 1.479 -0.493 0.003 -0.845 -0.053 0.000
C -1.150 0.137 -0.154 -1.150 0.137 -0.154 -2.093 -6.147 -2.022 0.000
O -1.660 -1.122 -0.635 -1.575 -0.912 -0.555 3.206 7.721 3.040 1.069
O -0.100 0.238 0.714 -0.100 0.238 0.714 -1.150 -0.428 -0.982 0.000
C 0.486 -0.984 1.084 0.486 -0.984 1.084 0.211 -0.422 0.048 0.000
O 1.406 -1.429 0.105 1.406 -1.429 0.105 -0.087 0.082 0.067 0.000
C 2.652 -0.926 0.196 2.652 -0.926 0.196 0.064 -0.077 -0.014 0.000
F 3.229 -1.222 1.367 3.229 -1.222 1.367 -0.015 0.017 -0.020 0.000
F 2.685 0.400 0.076 2.685 0.400 0.076 -0.011 0.030 0.010 0.000
F 3.375 -1.457 -0.770 3.375 -1.457 -0.770 -0.022 0.029 0.028 0.000
H -3.142 0.736 -1.777 -3.142 0.736 -1.777 0.028 -0.011 0.027 0.000
H -3.071 2.583 -1.597 -3.071 2.583 -1.597 0.000 0.045 0.001 0.000
H -1.170 2.324 -0.034 -1.170 2.324 -0.034 0.062 -0.074 0.046 0.000
H 0.985 -0.810 2.031 0.985 -0.810 2.031 0.022 0.053 0.004 0.000
H -0.263 -1.764 1.145 -0.263 -1.764 1.145 -0.050 0.047 -0.041 0.000

Sum of the work: 1.069 eV. Energy above the relaxed shape: 1.410 eV

C=C(C)/C(C)=N/C

18
positions, relaxed positions, forces, work
C 2.208 -0.158 -0.549 2.215 -0.145 -0.564 1.538 -0.130 -0.592 0.009
C 1.041 -0.663 -0.201 1.032 -0.645 -0.182 -1.034 0.661 0.416 0.015
C 0.841 -2.081 0.057 0.843 -2.111 0.068 0.437 -2.129 1.397 0.040
C -0.144 0.200 0.014 -0.149 0.230 0.010 -1.094 0.868 -0.103 0.016
C -0.004 1.716 -0.250 0.012 1.708 -0.240 1.293 -0.846 1.007 0.019
N -1.245 -0.364 0.396 -1.231 -0.346 0.378 0.436 0.371 -0.438 0.010
C -2.477 0.450 0.574 -2.433 0.447 0.580 2.717 0.032 1.565 0.064
H 2.362 0.881 -0.771 2.365 0.908 -0.748 -0.014 0.270 0.079 0.005
H 3.083 -0.810 -0.684 3.068 -0.794 -0.704 -0.492 0.311 0.083 0.005
H 0.095 -2.532 -0.575 0.064 -2.513 -0.576 -0.507 0.075 -0.177 0.009
H 1.755 -2.683 -0.111 1.773 -2.647 -0.113 -0.248 0.524 0.154 0.007
H 0.511 -2.262 1.121 0.519 -2.287 1.093 0.256 0.212 -1.114 0.014
H 0.374 1.893 -1.249 0.356 1.884 -1.259 -0.161 0.048 -0.254 0.003
H 0.789 2.128 0.440 0.762 2.123 0.433 -0.923 -0.326 -0.559 0.015
H -0.937 2.221 -0.083 -0.916 2.247 -0.092 -0.183 0.279 -0.027 0.002
H -2.720 0.971 -0.300 -2.727 0.982 -0.325 -0.463 0.807 -1.279 0.022
H -3.239 -0.215 0.851 -3.244 -0.220 0.858 -1.100 -0.730 0.344 0.006
H -2.276 1.164 1.404 -2.306 1.178 1.380 -0.459 -0.301 -0.504 0.011

Sum of the work: 0.271 eV. Energy above the relaxed shape: 0.272 eV

CSc1ccc(C2CC2)o1

20
positions, relaxed positions, forces, work
C -0.533 -1.499 3.065 -0.533 -1.499 3.065 -0.011 0.038 0.015 0.000
S 1.120 -0.838 2.737 1.120 -0.838 2.737 -0.051 0.032 0.095 0.000
C 1.093 -0.788 1.008 1.093 -0.788 1.008 -0.344 0.306 1.268 0.000
C 1.762 -1.507 0.068 1.762 -1.507 0.068 0.657 -1.131 5.035 0.000
C 1.318 -0.907 -1.007 1.384 -0.970 -1.202 5.658 -5.645 -13.104 1.642
C 0.503 0.035 -0.946 0.503 0.035 -0.946 -4.204 4.740 1.942 0.000
C -0.241 0.949 -1.813 -0.241 0.949 -1.813 0.115 -0.120 -0.229 0.000
C -1.618 1.415 -1.409 -1.618 1.415 -1.409 0.020 -0.052 -0.008 0.000
C -0.469 2.375 -1.378 -0.469 2.375 -1.378 0.062 -0.028 0.050 0.000
O 0.319 0.169 0.396 0.319 0.169 0.396 -0.729 0.735 1.863 0.000
H -1.293 -0.821 2.688 -1.293 -0.821 2.688 0.015 -0.015 0.002 0.000
H -0.626 -1.579 4.145 -0.626 -1.579 4.145 0.001 -0.002 -0.002 0.000
H -0.642 -2.482 2.615 -0.642 -2.482 2.615 -0.006 -0.014 -0.005 0.000
H 2.434 -2.321 0.270 2.434 -2.321 0.270 -0.022 0.059 -0.304 0.000
H 1.715 -1.286 -2.175 1.715 -1.286 -2.175 -1.153 1.100 3.377 0.000
H -0.070 0.778 -2.866 -0.070 0.778 -2.866 -0.001 0.001 0.009 0.000
H -2.353 1.521 -2.191 -2.353 1.521 -2.191 0.005 -0.013 0.000 0.000
H -1.990 1.055 -0.463 -1.990 1.055 -0.463 -0.001 0.005 0.023 0.000
H -0.078 2.652 -0.411 -0.078 2.652 -0.411 -0.018 -0.008 -0.010 0.000
H -0.419 3.138 -2.138 -0.419 3.138 -2.138 0.007 0.010 -0.016 0.000

Sum of the work: 1.642 eV. Energy above the relaxed shape: 1.716 eV

[SiH3]C/C=C\[C@@H]1CO1

17
positions, relaxed positions, forces, work
Si -1.775 -1.565 -0.926 -1.718 -1.560 -0.936 1.409 0.740 -1.927 0.052
C -1.625 0.280 -0.539 -1.609 0.272 -0.538 0.520 -0.382 0.287 0.006
C -1.003 0.495 0.810 -0.994 0.481 0.812 -0.765 -0.552 0.291 0.001
C 0.289 0.668 1.080 0.301 0.684 1.077 0.554 0.460 1.809 0.004
C 1.351 0.768 0.091 1.373 0.778 0.072 0.306 -0.163 -0.624 0.008
C 2.743 0.393 0.397 2.739 0.356 0.392 0.158 -1.369 -1.266 0.028
O 2.390 1.723 0.325 2.404 1.741 0.353 -0.136 1.397 0.394 0.017
H -0.377 -2.121 -1.069 -0.352 -2.112 -1.035 -0.503 0.200 0.126 -0.003
H -2.439 -1.771 -2.273 -2.425 -1.780 -2.214 0.095 0.067 0.663 0.020
H -2.420 -2.244 0.111 -2.441 -2.264 0.142 -0.898 -0.806 1.170 0.036
H -1.022 0.739 -1.317 -1.035 0.762 -1.326 -0.108 0.082 -0.189 0.002
H -2.604 0.721 -0.533 -2.613 0.697 -0.563 -0.494 0.282 -0.202 0.002
H -1.703 0.382 1.649 -1.672 0.413 1.655 0.401 0.197 -0.286 0.008
H 0.619 0.804 2.153 0.623 0.800 2.105 -0.438 -0.233 -1.301 0.031
H 1.046 0.744 -0.947 1.082 0.752 -0.972 0.051 -0.101 -0.073 0.001
H 2.948 -0.037 1.349 2.947 -0.036 1.380 0.178 -0.019 0.805 0.012
H 3.389 0.020 -0.412 3.389 0.017 -0.404 -0.329 0.200 0.324 0.001

Sum of the work: 0.227 eV. Energy above the relaxed shape: 0.222 eV

C=CCc1ccc(F)s1

16
positions, relaxed positions, forces, work
C 2.211 -1.264 -1.823 2.205 -1.231 -1.743 -1.022 2.463 6.334 0.297
C 1.089 -1.333 -1.023 1.089 -1.333 -1.023 1.379 -0.311 -1.828 0.000
C 0.931 -0.769 0.358 0.931 -0.769 0.358 0.227 0.020 -0.136 0.000
C -0.204 0.204 0.466 -0.204 0.204 0.466 -0.013 0.012 -0.039 0.000
C -1.250 0.187 1.339 -1.250 0.187 1.339 0.008 -0.011 0.010 0.000
C -2.152 1.284 1.187 -2.152 1.284 1.187 -0.013 -0.017 0.031 0.000
C -1.739 2.095 0.186 -1.739 2.095 0.186 -0.001 0.044 -0.037 0.000
F -2.338 3.206 -0.238 -2.338 3.206 -0.238 0.009 -0.020 0.010 0.000
S -0.295 1.574 -0.592 -0.295 1.574 -0.592 0.009 -0.014 0.003 0.000
H 2.274 -1.649 -2.736 2.274 -1.649 -2.736 0.190 -1.509 -3.534 0.000
H 3.077 -0.723 -1.353 3.077 -0.723 -1.353 -0.709 -0.670 -0.888 0.000
H 0.223 -1.838 -1.437 0.223 -1.838 -1.437 -0.106 0.008 0.103 0.000
H 0.726 -1.573 1.069 0.726 -1.573 1.069 0.015 -0.010 -0.035 0.000
H 1.867 -0.300 0.664 1.867 -0.300 0.664 0.023 0.015 0.017 0.000
H -1.374 -0.590 2.080 -1.374 -0.590 2.080 -0.002 0.001 -0.003 0.000
H -3.039 1.458 1.773 -3.039 1.458 1.773 0.007 -0.002 -0.009 0.000

Sum of the work: 0.297 eV. Energy above the relaxed shape: 0.285 eV

C=C[C@@H](O)[C@H](O)CSC

21
positions, relaxed positions, forces, work
C 2.363 -1.827 -0.189 2.363 -1.827 -0.189 0.039 0.012 0.016 0.000
C 1.346 -1.349 -0.902 1.346 -1.349 -0.902 -0.039 0.011 0.001 0.000
C 1.114 0.104 -1.154 1.114 0.104 -1.154 0.002 0.009 0.006 0.000
O 0.990 0.283 -2.553 0.990 0.283 -2.553 -0.011 0.020 0.008 0.000
C -0.152 0.605 -0.465 -0.152 0.605 -0.465 -0.057 -0.087 -0.053 0.000
O -0.348 1.926 -0.943 -0.348 1.926 -0.943 -0.003 0.030 0.040 0.000
C -0.031 0.590 1.049 -0.031 0.590 1.049 -0.128 -0.127 -0.060 0.000
S -1.453 1.348 1.867 -1.453 1.348 1.867 0.945 1.133 0.798 0.000
C -2.641 0.087 1.809 -2.684 0.060 1.597 -0.564 -0.191 -6.469 0.700
H 2.487 -2.887 -0.023 2.487 -2.887 -0.023 -0.001 -0.005 0.004 0.000
H 3.105 -1.165 0.239 3.105 -1.165 0.239 -0.009 -0.009 -0.006 0.000
H 0.619 -2.020 -1.345 0.619 -2.020 -1.345 0.003 -0.011 -0.010 0.000
H 1.959 0.688 -0.768 1.959 0.688 -0.768 0.012 0.001 -0.001 0.000
H 0.611 1.159 -2.680 0.611 1.159 -2.680 0.007 -0.017 -0.004 0.000
H -0.986 -0.033 -0.784 -0.986 -0.033 -0.784 0.014 0.024 0.015 0.000
H -1.035 2.325 -0.396 -1.035 2.325 -0.396 -0.012 -0.004 -0.035 0.000
H 0.831 1.187 1.349 0.831 1.187 1.349 -0.035 0.016 0.029 0.000
H 0.104 -0.424 1.423 0.104 -0.424 1.423 0.013 0.000 0.008 0.000
H -2.900 -0.076 0.540 -2.900 -0.076 0.540 0.598 0.316 3.196 0.000
H -3.591 0.382 2.103 -3.591 0.382 2.103 -1.405 0.549 1.245 0.000
H -2.347 -0.878 2.033 -2.347 -0.878 2.033 0.630 -1.671 1.272 0.000

Sum of the work: 0.700 eV. Energy above the relaxed shape: 0.858 eV